Computed conformers of C#CC/C=C/C=C/C=C/CO (gas phase, atoms numbered as in the SMILES, hydrogens last, ±0.004 eV)

conformer,shape,energy above the lowest (eV)
1,C2-C3-C4-C5 -123°; C4-C5-C6-C7 -179°; C6-C7-C8-C9 -180°; C8-C9-C10-O11 -7°; C9-C10-O11-H23 -63°,0.000
2,C2-C3-C4-C5 0°; C4-C5-C6-C7 180°; C6-C7-C8-C9 180°; C8-C9-C10-O11 -125°; C9-C10-O11-H23 -170°,0.008
3,C2-C3-C4-C5 -121°; C4-C5-C6-C7 -179°; C6-C7-C8-C9 -180°; C8-C9-C10-O11 0°; C9-C10-O11-H23 179°,0.019
4,C2-C3-C4-C5 123°; C4-C5-C6-C7 179°; C6-C7-C8-C9 180°; C8-C9-C10-O11 126°; C9-C10-O11-H23 170°,0.034
5,C2-C3-C4-C5 -123°; C4-C5-C6-C7 -179°; C6-C7-C8-C9 -179°; C8-C9-C10-O11 -114°; C9-C10-O11-H23 -62°,0.043